**Calculated bond dissociation enthalpies of COc1ccc(COB(O)O)cc1 (gas phase, 298.15 K, some bonds left out, from a machine-learned potential, ±2 kJ/mol)**

bond: radicals formed; bond dissociation enthalpy (kJ/mol)
C-O: methyl radical, [CH3] + [O]c1ccc(COB(O)O)cc1; 271
C-O: [CH2]c1ccc(OC)cc1 + [O]B(O)O; 351
C-H: COc1ccc([CH]OB(O)O)cc1 + hydrogen atom, [H]; 354
C-H: [CH2]Oc1ccc(COB(O)O)cc1 + hydrogen atom, [H]; 409
C-C: COc1cc[c]cc1 + [CH2]OB(O)O; 425
C-O: methoxy radical, C[O] + OB(O)OCc1cc[c]cc1; 427
C-H: COc1[c]cc(COB(O)O)cc1 + hydrogen atom, [H]; 471
C-H: COc1c[c]c(COB(O)O)cc1 + hydrogen atom, [H]; 471
B-O: COc1ccc(C[O])cc1 + O[B]O; 569
B-O: COc1ccc(CO[B]O)cc1 + hydroxyl radical, [OH]; 623